## Calculated conformers (isolated molecules, atoms numbered as in the SMILES, hydrogens last, machine-learned potential, ±0.1 kcal/mol)

### CC(C)(C)c1ccncc1Cl

conformer: shape | ΔE (kcal/mol)
1: C1-C2-C5-C6 -119° | 0.00
2: C1-C2-C5-C6 -180° | 3.47

### O=C[C@H]1[C@H](C(F)F)[C@H](Br)OC[C@@H]1C(F)F

1: O1-C2-C3-C4 145°; C3-C4-C5-F6 61°; C11-C12-C13-F14 -58°; C2 on C3 equatorial; C5 on C4 equatorial; Br9 on C8 axial; C13 on C12 equatorial | 0.00
2: O1-C2-C3-C4 -111°; C3-C4-C5-F6 86°; C11-C12-C13-F14 -64°; C2 on C3 equatorial; C5 on C4 equatorial; Br9 on C8 axial; C13 on C12 equatorial | 0.60
3: O1-C2-C3-C4 -27°; C3-C4-C5-F6 -162°; C11-C12-C13-F14 174°; C2 on C3 equatorial; C5 on C4 equatorial; Br9 on C8 axial; C13 on C12 equatorial | 1.87
4: O1-C2-C3-C4 -65°; C3-C4-C5-F6 -32°; C11-C12-C13-F14 -59°; C2 on C3 equatorial; C5 on C4 equatorial; Br9 on C8 axial; C13 on C12 equatorial | 2.54
5: O1-C2-C3-C4 121°; C3-C4-C5-F6 -36°; C11-C12-C13-F14 51°; C2 on C3 equatorial; C5 on C4 equatorial; Br9 on C8 axial; C13 on C12 equatorial | 3.66

### O=C[C@H]1[C@H](C(F)F)[C@@H](Br)OC[C@@H]1C(F)F

1: O1-C2-C3-C4 -141°; C3-C4-C5-F6 56°; C11-C12-C13-F14 -173°; C2 on C3 axial; C5 on C4 axial; Br9 on C8 axial; C13 on C12 axial | 0.00
2: O1-C2-C3-C4 -142°; C3-C4-C5-F6 -73°; C11-C12-C13-F14 -171°; C2 on C3 axial; C5 on C4 axial; Br9 on C8 axial; C13 on C12 axial | 0.82
3: O1-C2-C3-C4 -95°; C3-C4-C5-F6 63°; C11-C12-C13-F14 -64°; C2 on C3 equatorial; C5 on C4 equatorial; Br9 on C8 equatorial; C13 on C12 equatorial | 2.25
4: O1-C2-C3-C4 -7°; C3-C4-C5-F6 -173°; C11-C12-C13-F14 -176° | 2.38
5: O1-C2-C3-C4 152°; C3-C4-C5-F6 -63°; C11-C12-C13-F14 -57°; C2 on C3 equatorial; C5 on C4 equatorial; Br9 on C8 equatorial; C13 on C12 equatorial | 2.80